Enthalpies of homolysis, calculated (isolated molecules, 298.15 K, machine-learned potential, ±0.02 eV)

**CC(C#N)c1ccc(Cl)cc1**

{"bond": "C-C", "radicals_formed": "[CH3] (methyl radical) + N#C[CH]c1ccc(Cl)cc1", "enthalpy_of_homolysis_ev": 3.099}
{"bond": "C-C", "radicals_formed": "C[CH]c1ccc(Cl)cc1 + [C]#N", "enthalpy_of_homolysis_ev": 4.604}
{"bond": "C-C", "radicals_formed": "C[CH]C#N + Clc1cc[c]cc1", "enthalpy_of_homolysis_ev": 4.065}
{"bond": "C-Cl", "radicals_formed": "CC(C#N)c1cc[c]cc1 + [Cl] (chlorine atom)", "enthalpy_of_homolysis_ev": 4.204}
{"bond": "C-H", "radicals_formed": "[CH2]C(C#N)c1ccc(Cl)cc1 + [H] (hydrogen atom)", "enthalpy_of_homolysis_ev": 4.493}
{"bond": "C-H", "radicals_formed": "C[C](C#N)c1ccc(Cl)cc1 + [H] (hydrogen atom)", "enthalpy_of_homolysis_ev": 3.491}
{"bond": "C-H", "radicals_formed": "CC(C#N)c1[c]cc(Cl)cc1 + [H] (hydrogen atom)", "enthalpy_of_homolysis_ev": 4.895}
{"bond": "C-H", "radicals_formed": "CC(C#N)c1c[c]c(Cl)cc1 + [H] (hydrogen atom)", "enthalpy_of_homolysis_ev": 4.973}

**CC(C#N)c1ccccc1**

{"bond": "C-C", "radicals_formed": "[CH3] (methyl radical) + N#C[CH]c1ccccc1", "enthalpy_of_homolysis_ev": 3.105}
{"bond": "C-C", "radicals_formed": "C[CH]c1ccccc1 + [C]#N", "enthalpy_of_homolysis_ev": 4.638}
{"bond": "C-C", "radicals_formed": "C[CH]C#N + [c]1ccccc1 (phenyl radical)", "enthalpy_of_homolysis_ev": 4.051}
{"bond": "C-H", "radicals_formed": "[CH2]C(C#N)c1ccccc1 + [H] (hydrogen atom)", "enthalpy_of_homolysis_ev": 4.490}
{"bond": "C-H", "radicals_formed": "C[C](C#N)c1ccccc1 + [H] (hydrogen atom)", "enthalpy_of_homolysis_ev": 3.502}
{"bond": "C-H", "radicals_formed": "CC(C#N)c1[c]cccc1 + [H] (hydrogen atom)", "enthalpy_of_homolysis_ev": 4.889}
{"bond": "C-H", "radicals_formed": "CC(C#N)c1c[c]ccc1 + [H] (hydrogen atom)", "enthalpy_of_homolysis_ev": 4.895}
{"bond": "C-H", "radicals_formed": "CC(C#N)c1cc[c]cc1 + [H] (hydrogen atom)", "enthalpy_of_homolysis_ev": 4.906}

**CC(C#N)c1cccs1**

{"bond": "C-C", "radicals_formed": "[CH3] (methyl radical) + N#C[CH]c1cccs1", "enthalpy_of_homolysis_ev": 2.975}
{"bond": "C-C", "radicals_formed": "C[CH]c1cccs1 + [C]#N", "enthalpy_of_homolysis_ev": 4.429}
{"bond": "C-C", "radicals_formed": "C[CH]C#N + [c]1cccs1", "enthalpy_of_homolysis_ev": 4.205}
{"bond": "C-H", "radicals_formed": "[CH2]C(C#N)c1cccs1 + [H] (hydrogen atom)", "enthalpy_of_homolysis_ev": 4.479}
{"bond": "C-H", "radicals_formed": "C[C](C#N)c1cccs1 + [H] (hydrogen atom)", "enthalpy_of_homolysis_ev": 3.339}
{"bond": "C-H", "radicals_formed": "CC(C#N)c1[c]ccs1 + [H] (hydrogen atom)", "enthalpy_of_homolysis_ev": 5.017}
{"bond": "C-H", "radicals_formed": "CC(C#N)c1c[c]cs1 + [H] (hydrogen atom)", "enthalpy_of_homolysis_ev": 4.993}
{"bond": "C-H", "radicals_formed": "CC(C#N)c1cc[c]s1 + [H] (hydrogen atom)", "enthalpy_of_homolysis_ev": 5.085}

**CC(C#N)c1ccncc1**

{"bond": "C-C", "radicals_formed": "[CH3] (methyl radical) + N#C[CH]c1ccncc1", "enthalpy_of_homolysis_ev": 3.173}
{"bond": "C-C", "radicals_formed": "C[CH]c1ccncc1 + [C]#N", "enthalpy_of_homolysis_ev": 4.620}
{"bond": "C-C", "radicals_formed": "C[CH]C#N + [c]1ccncc1", "enthalpy_of_homolysis_ev": 4.010}
{"bond": "C-H", "radicals_formed": "[CH2]C(C#N)c1ccncc1 + [H] (hydrogen atom)", "enthalpy_of_homolysis_ev": 4.498}
{"bond": "C-H", "radicals_formed": "C[C](C#N)c1ccncc1 + [H] (hydrogen atom)", "enthalpy_of_homolysis_ev": 3.542}
{"bond": "C-H", "radicals_formed": "CC(C#N)c1[c]cncc1 + [H] (hydrogen atom)", "enthalpy_of_homolysis_ev": 4.907}
{"bond": "C-H", "radicals_formed": "CC(C#N)c1c[c]ncc1 + [H] (hydrogen atom)", "enthalpy_of_homolysis_ev": 4.668}

**CC(C)(C)CC(F)C#N**

{"bond": "C-C", "radicals_formed": "[CH3] (methyl radical) + C[C](C)CC(F)C#N", "enthalpy_of_homolysis_ev": 3.728}
{"bond": "C-C", "radicals_formed": "C[C](C)C (tert-butyl radical) + [CH2]C(F)C#N", "enthalpy_of_homolysis_ev": 3.821}
{"bond": "C-C", "radicals_formed": "[CH2]C(C)(C)C + N#C[CH]F", "enthalpy_of_homolysis_ev": 3.670}
{"bond": "C-F", "radicals_formed": "CC(C)(C)C[CH]C#N + [F] (fluorine atom)", "enthalpy_of_homolysis_ev": 4.300}
{"bond": "C-C", "radicals_formed": "CC(C)(C)C[CH]F + [C]#N", "enthalpy_of_homolysis_ev": 4.961}
{"bond": "C-H", "radicals_formed": "[CH2]C(C)(C)CC(F)C#N + [H] (hydrogen atom)", "enthalpy_of_homolysis_ev": 4.445}
{"bond": "C-H", "radicals_formed": "CC(C)(C)[CH]C(F)C#N + [H] (hydrogen atom)", "enthalpy_of_homolysis_ev": 4.330}
{"bond": "C-H", "radicals_formed": "CC(C)(C)C[C](F)C#N + [H] (hydrogen atom)", "enthalpy_of_homolysis_ev": 3.872}

**CC(C)C#N**

{"bond": "C-C", "radicals_formed": "[CH3] (methyl radical) + C[CH]C#N", "enthalpy_of_homolysis_ev": 3.546}
{"bond": "C-C", "radicals_formed": "C[CH]C (isopropyl radical) + [C]#N", "enthalpy_of_homolysis_ev": 5.174}
{"bond": "C-H", "radicals_formed": "[CH2]C(C)C#N + [H] (hydrogen atom)", "enthalpy_of_homolysis_ev": 4.473}
{"bond": "C-H", "radicals_formed": "C[C](C)C#N + [H] (hydrogen atom)", "enthalpy_of_homolysis_ev": 3.890}